Conformers (calculated, isolated molecules, atoms numbered as in the SMILES, hydrogens last, machine-learned potential, ±0.004 eV)

COC(=O)[C@@H](Br)CCCC#N:

{"conformer": "1", "shape": "C1-O2-C3-O4 3°; O2-C3-C5-Br6 84°; C3-C5-C7-C8 -175°; C5-C7-C8-C9 -52°; C7-C8-C9-C10 -53°", "relative_energy_ev": 0.000}
{"conformer": "2", "shape": "C1-O2-C3-O4 -4°; O2-C3-C5-Br6 158°; C3-C5-C7-C8 -77°; C5-C7-C8-C9 58°; C7-C8-C9-C10 53°", "relative_energy_ev": 0.014}
{"conformer": "3", "shape": "C1-O2-C3-O4 3°; O2-C3-C5-Br6 86°; C3-C5-C7-C8 178°; C5-C7-C8-C9 -177°; C7-C8-C9-C10 63°", "relative_energy_ev": 0.014}
{"conformer": "4", "shape": "C1-O2-C3-O4 -3°; O2-C3-C5-Br6 78°; C3-C5-C7-C8 80°; C5-C7-C8-C9 -67°; C7-C8-C9-C10 80°", "relative_energy_ev": 0.015}
{"conformer": "5", "shape": "C1-O2-C3-O4 3°; O2-C3-C5-Br6 84°; C3-C5-C7-C8 68°; C5-C7-C8-C9 -179°; C7-C8-C9-C10 -177°", "relative_energy_ev": 0.021}

COC(=O)[C@@H](Br)CCN(C)C:

{"conformer": "1", "shape": "C1-O2-C3-O4 -2°; O2-C3-C5-Br6 99°; C3-C5-C7-C8 76°; C5-C7-C8-N9 -57°; C7-C8-N9-C10 -77°", "relative_energy_ev": 0.000}
{"conformer": "2", "shape": "C1-O2-C3-O4 3°; O2-C3-C5-Br6 83°; C3-C5-C7-C8 63°; C5-C7-C8-N9 48°; C7-C8-N9-C10 67°", "relative_energy_ev": 0.018}
{"conformer": "3", "shape": "C1-O2-C3-O4 3°; O2-C3-C5-Br6 83°; C3-C5-C7-C8 177°; C5-C7-C8-N9 -54°; C7-C8-N9-C10 166°", "relative_energy_ev": 0.036}
{"conformer": "4", "shape": "C1-O2-C3-O4 7°; O2-C3-C5-Br6 -1°; C3-C5-C7-C8 -67°; C5-C7-C8-N9 58°; C7-C8-N9-C10 78°", "relative_energy_ev": 0.049}
{"conformer": "5", "shape": "C1-O2-C3-O4 -3°; O2-C3-C5-Br6 -77°; C3-C5-C7-C8 173°; C5-C7-C8-N9 -55°; C7-C8-N9-C10 -72°", "relative_energy_ev": 0.064}

COC(=O)[C@@H](Br)CCOc1ccccc1:

{"conformer": "1", "shape": "C1-O2-C3-O4 3°; O2-C3-C5-Br6 83°; C3-C5-C7-C8 66°; C5-C7-C8-O9 60°; C7-C8-O9-C10 -179°", "relative_energy_ev": 0.000}
{"conformer": "2", "shape": "C1-O2-C3-O4 2°; O2-C3-C5-Br6 84°; C3-C5-C7-C8 63°; C5-C7-C8-O9 57°; C7-C8-O9-C10 -178°", "relative_energy_ev": 0.000}
{"conformer": "3", "shape": "C1-O2-C3-O4 3°; O2-C3-C5-Br6 82°; C3-C5-C7-C8 64°; C5-C7-C8-O9 51°; C7-C8-O9-C10 74°", "relative_energy_ev": 0.051}
{"conformer": "4", "shape": "C1-O2-C3-O4 3°; O2-C3-C5-Br6 84°; C3-C5-C7-C8 175°; C5-C7-C8-O9 -57°; C7-C8-O9-C10 -76°", "relative_energy_ev": 0.054}
{"conformer": "5", "shape": "C1-O2-C3-O4 -1°; O2-C3-C5-Br6 107°; C3-C5-C7-C8 76°; C5-C7-C8-O9 -61°; C7-C8-O9-C10 176°", "relative_energy_ev": 0.055}

COC(=O)[C@@H](Br)CCP(C)C:

{"conformer": "1", "shape": "C1-O2-C3-O4 3°; O2-C3-C5-Br6 84°; C3-C5-C7-C8 66°; C5-C7-C8-P9 63°; C7-C8-P9-C10 76°", "relative_energy_ev": 0.000}
{"conformer": "2", "shape": "C1-O2-C3-O4 3°; O2-C3-C5-Br6 79°; C3-C5-C7-C8 175°; C5-C7-C8-P9 -65°; C7-C8-P9-C10 -80°", "relative_energy_ev": 0.006}
{"conformer": "3", "shape": "C1-O2-C3-O4 -2°; O2-C3-C5-Br6 -76°; C3-C5-C7-C8 60°; C5-C7-C8-P9 179°; C7-C8-P9-C10 176°", "relative_energy_ev": 0.011}
{"conformer": "4", "shape": "C1-O2-C3-O4 3°; O2-C3-C5-Br6 88°; C3-C5-C7-C8 67°; C5-C7-C8-P9 -177°; C7-C8-P9-C10 56°", "relative_energy_ev": 0.017}
{"conformer": "5", "shape": "C1-O2-C3-O4 -3°; O2-C3-C5-Br6 -73°; C3-C5-C7-C8 60°; C5-C7-C8-P9 -180°; C7-C8-P9-C10 -174°", "relative_energy_ev": 0.020}